Dissociation curves (calculated, gas phase, molecules kept rigid in the shapes that they have in contact, zero with the same shapes far apart, ±0.1 kcal/mol):

**methanol (CO) and nitrogen (N#N), H···N**

distance (Å)	interaction energy (kcal/mol)
1.99	-0.2
2.19	-1.1
2.39	-1.3
2.59	-1.2
2.79	-1.0
3.09	-0.8
3.39	-0.5
3.89	-0.3
4.39	-0.2
5.39	-0.1
6.39	0.0
8.39	0.0

**C=CCSC#N and fluoromethane (CF), N···C**

distance (Å)	interaction energy (kcal/mol)
2.99	-3.0
3.19	-4.4
3.39	-4.7
3.59	-4.5
3.79	-4.1
4.09	-3.3
4.39	-2.7
4.89	-1.8
5.39	-1.2
6.39	-0.6
7.39	-0.4
9.39	-0.2

**[O-][N+]#C[C@@H]1CO1 and ethylene oxide (C1CO1), N···O**

distance (Å)	interaction energy (kcal/mol)
2.66	-3.9
2.86	-5.9
3.06	-6.3
3.26	-6.1
3.46	-5.6
3.76	-4.7
4.06	-3.9
4.56	-2.8
5.06	-2.0
6.06	-1.0
7.06	-0.5
9.06	-0.2

**C[SiH2]CC(=O)O and ethanol (CCO), H···O**

distance (Å)	interaction energy (kcal/mol)
1.36	-4.2
1.56	-11.0
1.76	-12.4
1.96	-11.7
2.16	-10.1
2.46	-7.6
2.76	-5.5
3.26	-3.2
3.76	-1.9
4.76	-0.7
5.76	-0.3
7.76	-0.1

**BCCl and fluoromethane (CF), B···F**

distance (Å)	interaction energy (kcal/mol)
1.51	1.3
1.71	-8.2
1.91	-9.9
2.11	-9.1
2.31	-7.6
2.61	-5.4
2.91	-3.6
3.41	-1.9
3.91	-1.0
4.91	-0.3
5.91	-0.1
7.91	0.0

**N#CCCCN and ethanol (CCO), N···H**

distance (Å)	interaction energy (kcal/mol)
1.55	-3.9
1.75	-8.0
1.95	-8.9
2.15	-8.4
2.35	-7.4
2.65	-5.7
2.95	-4.2
3.45	-2.5
3.95	-1.5
4.95	-0.7
5.95	-0.4
7.95	-0.2